Isomers, computed (isolated molecules, 298.15 K)

C8H14S (±0.19 kcal/mol)

isomer: ΔH relative to the lowest isomer listed (kcal/mol)
CS[C@@H]1CCC=C[C@@H]1C: 0.9
CS[C@@H]1CCC=C[C@H]1C: 0.0

C6H11N5O2S2 (±0.2 kcal/mol)

NS(=O)(=O)[C@@H]1C[C@@H](Cn2cncn2)NS1: 0.7
NS(=O)(=O)[C@@H]1C[C@H](Cn2cncn2)NS1: 0.0

C9H11OP (±0.5 kcal/mol)

CP(C)C=C=Cc1ccco1: 19.3
COc1ccc(/C=C/P)cc1: 0.0

C10H20N2O (±0.2 kcal/mol)

CO/C(CN(C)C)=N\CC1CCC1: 3.0
CO/C(CN(C)C)=N/CC1CCC1: 0.0

C19H34N2Si (±0.3 kcal/mol)

CN[C@@H]1C[C@@H](CCCc2cccc([Si](C)(C)C)c2)C[C@@H](C)N1: 5.3
CN[C@@H]1C[C@H](CCCc2cccc([Si](C)(C)C)c2)C[C@@H](C)N1: 5.2
CN[C@@H]1C[C@@H](CCCc2cccc([Si](C)(C)C)c2)C[C@H](C)N1: 2.3
CN[C@@H]1C[C@H](CCCc2cccc([Si](C)(C)C)c2)C[C@H](C)N1: 0.0

C6H5N3 (±0.4 kcal/mol)

C#Cc1nccc(N)n1: 26.1
Cc1ccc(C#N)nn1: 22.7
Cc1nccc(C#N)n1: 0.0

C13H11F3 (±0.7 kcal/mol)

C#CC/C=C/Cc1ccc(C(F)(F)F)cc1: 62.4
C=CC=C=CCc1ccc(C(F)(F)F)cc1: 58.5
CC#CC/C=C/c1ccc(C(F)(F)F)cc1: 56.4
CC#C/C=C\Cc1ccc(C(F)(F)F)cc1: 55.3
C=C/C=C/C=C/c1ccc(C(F)(F)F)cc1: 38.7
FC(F)(F)/C=C/C=C/C=C/c1ccccc1: 37.9
CCc1ccc2cccc(C(F)(F)F)c2c1: 0.7
CCc1cccc2ccc(C(F)(F)F)cc12: 0.0

C7H14BrN (±0.19 kcal/mol)

CN(C)[C@@H]1CC[C@H](Br)C1: 1.3
CN(C)[C@@H]1CC[C@@H](Br)C1: 0.0